# Geometry and vibrations of CS(=O)(=O)[C@]12CCC[C@H]1[C@@H](C(F)F)OCC2, C10H16F2O3S (calculated, gas phase, Å, at the energy minimum)

Vibrational wavenumbers, cm⁻¹: 50, 53, 92, 95, 143, 154, 168, 197, 215, 224, 240, 284, 292, 308, 346, 354, 399, 414, 465, 511, 516, 548, 576, 610, 662, 685, 759, 794, 804, 851, 863, 903, 929, 940, 961, 971, 984, 1004, 1017, 1056, 1075, 1079, 1105, 1132, 1137, 1155, 1166, 1178, 1203, 1226, 1252, 1277, 1283, 1298, 1317, 1327, 1337, 1347, 1351, 1355, 1364, 1378, 1390, 1394, 1422, 1431, 1442, 1460, 1463, 1479, 1497, 1504, 1516, 1526, 3015, 3042, 3051, 3058, 3066, 3068, 3076, 3086, 3088, 3099, 3112, 3115, 3123, 3139, 3168, 3184
Zero-point energy: 693 kJ/mol
Entropy at 298.15 K (vibrations below 60 cm^-1 counted as 60): 512.0 J/(mol K)
Rotational constants (GHz): 0.757, 0.384, 0.361

32
CS(=O)(=O)[C@]12CCC[C@H]1[C@@H](C(F)F)OCC2
H 0.0238 4.2379 0.3054
H -1.7932 -1.4065 2.0681
C -0.4930 3.3076 0.5302
C -1.4286 0.2883 -0.6269
C -0.7590 -1.0685 2.1096
F 3.1108 -1.9818 -0.8681
H -1.9184 -0.5144 -2.5642
H 0.8415 -2.4423 1.4808
C 0.7568 -0.6862 0.2012
C -0.6630 0.4343 1.7934
H -0.5361 -2.4059 0.4034
H -1.4201 3.2526 -0.0322
H 0.1120 0.8982 2.4042
O -0.1999 -1.3500 -1.9319
O 0.7981 2.1954 -1.4220
H -2.0179 1.2029 -0.7178
C 0.0909 -1.7893 1.0435
C 1.0045 -1.0444 -1.2610
H 1.4965 -0.1967 -1.7530
C -1.0338 -0.2029 -2.0136
C 1.9200 -2.2303 -1.4731
F 1.4217 -3.3651 -0.9246
H 1.7013 -0.3842 0.6568
S 0.6229 2.0413 -0.0024
O 1.7717 2.0981 0.8564
H -0.5234 0.5845 -2.5701
H -0.4017 -1.2678 3.1175
C -0.2379 0.4935 0.3203
H -0.6639 3.2195 1.5983
H -2.0774 -0.4598 -0.1662
H 2.0956 -2.4198 -2.5305
H -1.6009 0.9620 1.9685